Calculated positions (Å) and forces (eV/Å, ±0.009), a distorted molecule. Atoms in the order of the SMILES, hydrogens last

## C(=C\[C@@H]1C[C@@H]1c1cccs1)/Oc1ccccc1

Energy above the relaxed shape: 0.382 eV

31
positions, forces
C 2.392 0.787 0.306 -0.001 0.011 0.008
C 1.526 0.494 -0.663 0.008 -0.002 0.019
C 1.933 -0.116 -1.939 -0.008 0.012 -0.014
C 1.077 0.092 -3.159 0.007 0.002 0.006
C 1.087 -1.255 -2.499 0.002 -0.036 -0.013
C -0.088 -1.725 -1.738 0.003 0.014 -0.014
C -1.387 -1.297 -1.788 0.005 -0.008 0.011
C -2.231 -1.956 -0.850 -0.008 -0.010 0.002
C -1.558 -2.878 -0.102 -0.018 0.019 -0.002
S 0.101 -2.937 -0.526 0.007 -0.002 0.006
O 2.093 1.310 1.538 0.024 0.000 -0.024
C 0.763 1.335 1.912 0.009 -0.017 -0.001
C 0.189 2.564 2.197 -0.004 0.018 -0.006
C -1.130 2.614 2.639 -0.033 0.012 0.008
C -1.866 1.443 2.781 0.115 0.075 -0.036
C -1.277 0.216 2.486 3.405 5.493 -0.616
C 0.042 0.155 2.057 0.016 0.096 0.003
H 3.459 0.651 0.206 -0.006 -0.009 0.001
H 0.467 0.651 -0.504 -0.004 0.004 0.000
H 2.999 -0.208 -2.101 0.004 0.001 0.004
H 0.197 0.705 -3.032 -0.001 0.001 0.004
H 1.563 0.184 -4.118 -0.004 0.001 -0.004
H 1.645 -2.030 -3.008 -0.005 0.018 0.008
H -1.728 -0.539 -2.478 0.001 -0.003 -0.002
H -3.287 -1.759 -0.744 0.012 -0.001 -0.002
H -1.948 -3.527 0.663 0.001 -0.005 0.000
H 0.778 3.461 2.073 -0.005 -0.017 0.007
H -1.581 3.569 2.866 0.013 -0.004 0.000
H -2.892 1.486 3.118 -0.017 -0.008 0.004
H -1.777 -0.588 2.576 -3.513 -5.657 0.644
H 0.506 -0.792 1.817 -0.007 0.001 0.000

Bond to hydrogen, length, relaxed length, force on H away from its neighbour:
C1–H18 1.080 1.080 -0.005
C2–H19 1.082 1.082 0.004
C3–H20 1.082 1.082 0.003
C4–H21 1.080 1.080 0.002
C4–H22 1.079 1.079 0.002
C5–H23 1.082 1.082 -0.019
C7–H24 1.080 1.080 -0.001
C8–H25 1.079 1.079 -0.012
C9–H26 1.076 1.076 0.003
C13–H27 1.080 1.080 -0.018
C14–H28 1.080 1.080 -0.009
C15–H29 1.081 1.081 0.017
C16–H30 0.951 1.081 6.690
C17–H31 1.082 1.082 -0.004